Computed positions (Å), molecules relaxed and distorted. Atoms in the order of the SMILES, hydrogens last

**Fc1ccc(/C=C/C=C\c2ccc(Cl)cc2)cc1**

Relaxed:
F1: at (2.976, 3.933, 3.826)
C2: at (1.995, 3.338, 3.129)
C3: at (0.689, 3.737, 3.335)
C4: at (-0.315, 3.108, 2.608)
C5: at (-0.027, 2.095, 1.687)
C6: at (-1.129, 1.469, 0.958)
C7: at (-1.031, 0.486, 0.044)
C8: at (-2.185, -0.049, -0.643)
C9: at (-2.201, -1.090, -1.502)
C10: at (-1.079, -1.967, -1.856)
C11: at (-0.139, -2.407, -0.917)
C12: at (0.903, -3.248, -1.285)
C13: at (1.007, -3.665, -2.606)
Cl14: at (2.301, -4.716, -3.070)
C15: at (0.077, -3.265, -3.556)
C16: at (-0.960, -2.427, -3.173)
C17: at (1.312, 1.725, 1.511)
C18: at (2.327, 2.341, 2.227)
H19: at (0.471, 4.519, 4.047)
H20: at (-1.344, 3.408, 2.757)
H21: at (-2.118, 1.847, 1.198)
H22: at (-0.060, 0.090, -0.221)
H23: at (-3.121, 0.471, -0.474)
H24: at (-3.136, -1.304, -2.008)
H25: at (-0.243, -2.119, 0.119)
H26: at (1.620, -3.593, -0.554)
H27: at (0.166, -3.609, -4.575)
H28: at (-1.689, -2.116, -3.909)
H29: at (1.573, 0.947, 0.808)
H30: at (3.362, 2.061, 2.098)

0.380 eV higher:
F1: at (2.984, 3.929, 3.843)
C2: at (2.002, 3.319, 3.108)
C3: at (0.682, 3.746, 3.323)
C4: at (-0.290, 3.111, 2.604)
C5: at (-0.017, 2.113, 1.676)
C6: at (-1.138, 1.468, 0.981)
C7: at (-1.023, 0.492, 0.025)
C8: at (-2.188, -0.045, -0.659)
C9: at (-2.148, -1.101, -1.519)
C10: at (-1.062, -1.970, -1.858)
C11: at (-0.102, -2.399, -0.906)
C12: at (0.891, -3.263, -1.274)
C13: at (1.013, -3.658, -2.615)
Cl14: at (2.312, -4.697, -3.083)
C15: at (0.058, -3.246, -3.541)
C16: at (-0.984, -2.399, -3.168)
C17: at (1.320, 1.714, 1.513)
C18: at (2.317, 2.365, 2.226)
H19: at (0.502, 4.495, 4.071)
H20: at (-1.356, 3.409, 2.745)
H21: at (-2.106, 1.857, 1.218)
H22: at (-0.038, 0.081, -0.194)
H23: at (-3.082, 0.498, -0.475)
H24: at (-3.160, -1.309, -1.994)
H25: at (-0.232, -2.138, 0.153)
H26: at (1.622, -3.546, -0.546)
H27: at (0.144, -3.622, -4.576)
H28: at (-1.701, -2.127, -3.928)
H29: at (1.593, 0.945, 0.793)
H30: at (3.374, 2.087, 2.112)

**CC(=O)N/C=C/C=N/S**

2.068 eV higher:
C1: at (-1.258, -2.299, 2.555)
C2: at (-1.445, -1.279, 1.373)
O3: at (-2.447, -0.851, 0.930)
N4: at (-0.264, -0.651, 0.860)
C5: at (-0.192, 0.065, -0.097)
C6: at (0.909, 0.498, -0.781)
C7: at (0.816, 1.528, -1.832)
N8: at (1.893, 2.167, -2.245)
S9: at (1.700, 3.164, -3.714)
H10: at (-1.995, -3.067, 2.521)
H11: at (-1.678, -1.639, 3.432)
H12: at (-0.231, -2.668, 2.549)
H13: at (0.582, -1.000, 1.246)
H14: at (-1.160, 0.407, -0.591)
H15: at (1.816, 0.408, -0.337)
H16: at (-0.231, 1.822, -2.182)
H17: at (3.064, 3.415, -3.720)

Relaxed:
C1: at (-1.267, -2.241, 2.514)
C2: at (-1.432, -1.291, 1.357)
O3: at (-2.513, -0.983, 0.907)
N4: at (-0.258, -0.773, 0.855)
C5: at (-0.237, 0.136, -0.188)
C6: at (0.884, 0.665, -0.702)
C7: at (0.829, 1.604, -1.796)
N8: at (1.912, 2.099, -2.278)
S9: at (1.715, 3.190, -3.564)
H10: at (-1.962, -3.064, 2.386)
H11: at (-1.531, -1.717, 3.431)
H12: at (-0.253, -2.626, 2.608)
H13: at (0.613, -1.066, 1.261)
H14: at (-1.222, 0.383, -0.559)
H15: at (1.865, 0.409, -0.319)
H16: at (-0.161, 1.863, -2.182)
H17: at (3.020, 3.413, -3.732)